Calculated bond lengths and angles (isolated molecules, atoms numbered as in the SMILES, hydrogens last)

OB(O)/C(=N/[C@H]1CC[C@@H]2CCCC[C@H]21)c1cnnc2ocnc12:

bond,length (Å)
O1-B2,1.352
B2-O3,1.356
B2-C4,1.588
C4=N5,1.283
N5-C6,1.452
C6-C7,1.551
C7-C8,1.547
C8-C9,1.525
C9-C10,1.518
C10-C11,1.530
C11-C12,1.529
C12-C13,1.530
C13-C14,1.517
C4-C15,1.488
C15:C16,1.406
C16:N17,1.336
N17:N18,1.340
N18:C19,1.306
C19:O20,1.368
O20:C21,1.358
C21:N22,1.289
N22:C23,1.394
C14-C6,1.534
C23:C15,1.381
C14-C9,1.525
C23:C19,1.395

angle,value (degrees)
O1-B2-O3,122.1
O1-B2-C4,118.3
O3-B2-C4,119.6
B2-C4-N5,113.8
B2-C4-C15,120.6
N5-C4-C15,125.7
C4-N5-C6,122.6
N5-C6-C7,108.9
N5-C6-C14,108.9
C7-C6-C14,103.5
C6-C7-C8,106.6
C7-C8-C9,104.6
C8-C9-C10,118.2
C8-C9-C14,102.3

OB(O)/C(=N\[C@H]1CC[C@H]2CCCC[C@@H]21)c1cnnc2ocnc12:

bond,length (Å)
O1-B2,1.362
B2-O3,1.355
B2-C4,1.594
C4=N5,1.282
N5-C6,1.448
C6-C7,1.547
C7-C8,1.548
C8-C9,1.527
C9-C10,1.517
C10-C11,1.531
C11-C12,1.529
C12-C13,1.530
C13-C14,1.515
C4-C15,1.483
C15:C16,1.405
C16:N17,1.337
N17:N18,1.338
N18:C19,1.308
C19:O20,1.367
O20:C21,1.360
C21:N22,1.288
N22:C23,1.394
C14-C6,1.524
C23:C15,1.384
C14-C9,1.524
C23:C19,1.396

angle,value (degrees)
O1-B2-O3,119.0
O1-B2-C4,122.0
O3-B2-C4,119.0
B2-C4-N5,125.0
B2-C4-C15,118.7
N5-C4-C15,116.3
C4-N5-C6,118.8
N5-C6-C7,111.2
N5-C6-C14,111.4
C7-C6-C14,103.7
C6-C7-C8,106.1
C7-C8-C9,104.5
C8-C9-C10,118.4
C8-C9-C14,102.4

CC(=O)N[C@H](O)C(=O)OCC=O:

bond,length (Å)
C1-C2,1.503
C2=O3,1.224
C2-N4,1.356
N4-C5,1.436
C5-O6,1.400
C5-C7,1.519
C7=O8,1.205
C7-O9,1.331
O9-C10,1.430
C10-C11,1.513
C11=O12,1.202

angle,value (degrees)
C1-C2-O3,122.6
C1-C2-N4,116.7
O3-C2-N4,120.7
C2-N4-C5,118.4
N4-C5-O6,113.3
N4-C5-C7,107.7
O6-C5-C7,107.3
C5-C7-O8,124.3
C5-C7-O9,111.3
O8-C7-O9,124.4
C7-O9-C10,114.3
O9-C10-C11,111.8
C10-C11-O12,121.8

CN/C(C)=C\c1cnc(Cl)c(O)c1F:

bond,length (Å)
C1-N2,1.454
N2-C3,1.386
C3-C4,1.498
C3=C5,1.353
C5-C6,1.460
C6:C7,1.400
C7:N8,1.336
N8:C9,1.312
C9-Cl10,1.738
C9:C11,1.396
C11-O12,1.346
C11:C13,1.386
C13-F14,1.332
C13:C6,1.394

angle,value (degrees)
C1-N2-C3,120.2
N2-C3-C4,115.8
N2-C3-C5,124.1
C4-C3-C5,120.1
C3-C5-C6,126.4
C5-C6-C7,124.6
C5-C6-C13,120.1
C7-C6-C13,115.3
C6-C7-N8,124.3
C7-N8-C9,117.6
N8-C9-Cl10,118.2
N8-C9-C11,124.9
Cl10-C9-C11,116.9
C9-C11-O12,124.5

c1ccc(/N=N/C2CCCCC2)cc1:

bond,length (Å)
C1:C2,1.389
C2:C3,1.391
C3:C4,1.390
C4-N5,1.433
N5=N6,1.244
N6-C7,1.462
C7-C8,1.525
C8-C9,1.525
C9-C10,1.525
C10-C11,1.525
C11-C12,1.525
C4:C13,1.395
C13:C14,1.386
C14:C1,1.395
C12-C7,1.525

angle,value (degrees)
C2-C1-C14,120.0
C1-C2-C3,119.8
C2-C3-C4,119.9
C3-C4-N5,115.4
C3-C4-C13,120.5
N5-C4-C13,124.0
C4-N5-N6,114.3
N5-N6-C7,113.0
N6-C7-C8,108.3
N6-C7-C12,108.2
C8-C7-C12,111.0
C7-C8-C9,111.0
C8-C9-C10,111.2
C9-C10-C11,110.9

Oc1cccc(/C=C/N2CCCN2)n1:

bond,length (Å)
O1-C2,1.353
C2:C3,1.396
C3:C4,1.382
C4:C5,1.391
C5:C6,1.394
C6-C7,1.456
C7=C8,1.344
C8-N9,1.381
N9-C10,1.480
C10-C11,1.529
C11-C12,1.526
C12-N13,1.463
C6:N14,1.351
N14:C2,1.317
N13-N9,1.429

angle,value (degrees)
O1-C2-C3,118.0
O1-C2-N14,117.1
C3-C2-N14,124.9
C2-C3-C4,116.6
C3-C4-C5,119.8
C4-C5-C6,119.2
C5-C6-C7,120.2
C5-C6-N14,121.2
C7-C6-N14,118.6
C6-C7-C8,122.2
C7-C8-N9,126.7
C8-N9-C10,117.0
C8-N9-N13,115.2
C10-N9-N13,110.5